Computed enthalpies of isomers of C4H10ClO3P (isolated molecules, 298.15 K, from a machine-learned potential, ±1.7 kJ/mol)

isomer,enthalpy above the lowest of these (kJ/mol)
COP(=O)(CCCl)OC,106.1
C[C@@H](CCCl)P(=O)(O)O,0.0